# Bonds broken and formed, computed (isolated molecules, 298.15 K, bond dissociation enthalpies in kJ/mol, from a machine-learned potential, ±2 kJ/mol)

CSCCc1cccc([N+](=O)[O-])c1 + F → CSCCF + O=[N+]([O-])c1ccccc1
Broken: C-C in CSCCc1cccc([N+](=O)[O-])c1 432.3, F-H in F 570.3
Formed: C-F in CSCCF 466.9, C-H in O=[N+]([O-])c1ccccc1 475.0
ΔH = 1002.6 - 941.9 = 60.7 kJ/mol